# Calculated isomers (isolated molecules, 298.15 K)

## C6H12O4S2 (±0.2 kcal/mol)

{"isomer": "CS(=O)(=O)C/C=C/CS(C)(=O)=O", "enthalpy_above_the_lowest_of_these_kcal_per_mol": 0.0}
{"isomer": "CS(=O)(=O)C/C=C\\CS(C)(=O)=O", "enthalpy_above_the_lowest_of_these_kcal_per_mol": 2.3}

## C12H9F3OS (±0.7 kcal/mol)

{"isomer": "FC(F)(F)Oc1cccc(Cc2cccs2)c1", "enthalpy_above_the_lowest_of_these_kcal_per_mol": 0.0}
{"isomer": "FC(F)(F)O[C@H](c1ccccc1)c1cccs1", "enthalpy_above_the_lowest_of_these_kcal_per_mol": 0.8}
{"isomer": "C=C/C=C(/C(=O)S)c1ccc(C(F)(F)F)cc1", "enthalpy_above_the_lowest_of_these_kcal_per_mol": 12.0}